Computed geometry (gas phase, Å, at the energy minimum)

24
C9H7F3N2O3
O 3.4075 -3.0893 2.0992
C 0.5338 0.1140 0.2289
C 2.1746 0.8079 1.8492
C 1.1312 1.1252 0.9852
F -2.9638 -0.8174 -1.6241
F -3.8275 0.7205 -0.3844
H 2.6291 1.5965 2.4305
H -0.9168 -0.4932 -1.0847
N 2.4865 -2.8621 1.3306
H 0.5480 -2.0058 -0.2227
C -1.1215 1.5202 -0.9868
H -2.6793 2.4035 -2.1046
H 3.4451 -0.7538 2.6476
C -2.2558 1.4097 -1.9995
F -4.3891 0.5641 -2.4582
O 1.9207 -3.7046 0.6489
C 0.9863 -1.1993 0.3468
N -0.5269 0.3341 -0.6660
H -1.8730 1.0843 -2.9663
H 0.7800 2.1382 0.8934
C 2.0245 -1.4713 1.2175
O -0.7865 2.6015 -0.5527
C 2.6393 -0.4930 1.9814
C -3.3667 0.4699 -1.6091

Structure: O=C(CC(F)(F)F)Nc1cccc([N+](=O)[O-])c1

33
C14H17NO
H 2.5612 -3.2084 -2.1877
H 4.2631 -1.7451 -1.1466
C 1.4729 0.0021 -0.3340
H -5.7968 0.7898 1.5459
H -3.7293 -1.4963 1.1909
C 2.8285 -0.3294 -0.4125
H -3.9227 -0.4635 2.6760
H 0.1702 -2.6213 -2.0543
C 3.2145 -1.4875 -1.0833
C -3.0129 0.5240 -0.5408
H 4.8741 0.1881 0.0582
H 2.7607 2.4257 -0.1346
H -3.4300 1.5738 1.3273
H -3.3536 -0.3911 -1.0304
C 3.8610 0.5336 0.2100
C -4.0082 -0.5370 1.6033
C 3.5944 1.2210 1.5272
C -3.7118 0.6843 0.7835
H 1.1442 0.8913 0.1779
C -1.5076 0.5329 -0.3532
C 0.9145 -1.9831 -1.5947
O -0.9511 1.4412 0.2351
H 4.5531 2.6446 0.1162
H -3.2561 1.3606 -1.1989
C 2.2578 -2.3099 -1.6692
H -1.4417 -1.2211 -1.3534
H 4.4105 1.2800 2.2309
H -5.5895 -0.2495 0.0673
C 3.6797 2.0302 0.2720
H 2.6184 1.0715 1.9646
N -0.8601 -0.5435 -0.8937
C 0.5197 -0.8208 -0.9263
C -5.1271 0.2129 0.9274

Structure: O=C(CC1CC1)Nc1cccc(C2CC2)c1

26
C11H12FNO
H 0.3179 -1.5095 -2.4406
H 2.0929 1.1574 1.8004
C -1.5374 -2.1841 -1.4468
C -0.0396 -2.1478 -1.6430
C -0.8242 -3.3494 -2.0740
C 0.8743 -2.2610 -0.4529
H -1.9035 -2.3112 -0.4377
C 1.2415 1.7659 1.5495
C 1.1084 3.0463 2.0573
H 1.8352 -2.6894 -0.7344
H -1.6347 1.7397 -0.2565
H -0.5191 -0.2127 -0.4636
C 0.0414 3.8774 1.7761
H -0.7195 -4.2467 -1.4824
H -2.1571 -1.5716 -2.0844
C 1.1945 -0.9699 0.2844
C 0.2363 1.2955 0.7049
H 0.4347 -2.9397 0.2834
F 2.0762 3.4994 2.8702
C -0.8576 2.1113 0.3986
H -0.9614 -3.5129 -3.1311
H -0.0037 4.8665 2.2045
C -0.9494 3.3871 0.9316
O 2.1942 -0.8645 0.9675
N 0.2602 0.0174 0.1301
H -1.8004 4.0065 0.6887

Structure: O=C(CC1CC1)Nc1cccc(F)c1

33
C15H15NO2
H -2.2880 -3.7158 1.9255
O 4.8170 -1.5325 -1.2135
O 2.1020 -0.9101 -0.9116
C -1.5483 0.6503 0.5381
C -2.2514 1.8138 0.2239
H 4.0017 -1.7196 -0.7353
C -1.9126 -1.7201 1.2467
H 3.4779 0.8578 -3.1645
H -1.3332 -2.0437 0.3929
C -0.4503 2.5326 -1.2034
H 5.3131 -0.7585 -3.0058
H -3.2374 1.9756 0.6357
C -2.4566 -2.6640 2.1087
H -4.0212 -0.5797 4.2682
C -3.2210 -2.2598 3.1977
H -3.0455 1.0929 2.7494
C -2.1247 -0.3551 1.4580
C -1.6981 2.7493 -0.6413
C -2.8929 0.0397 2.5564
C 2.3609 0.1420 -1.4750
C -3.4368 -0.9041 3.4187
H -2.2460 3.6472 -0.8893
C -0.2878 0.4309 -0.0250
C 3.6693 0.3638 -2.2091
H 3.7775 -1.6301 -3.0020
H 4.2897 1.0321 -1.6079
N 1.5246 1.2185 -1.4933
H 0.2746 -0.4530 0.2218
C 0.2574 1.3686 -0.8978
C 4.4096 -0.9456 -2.4292
H -0.0245 3.2605 -1.8827
H -3.6434 -2.9941 3.8687
H 1.8446 2.0102 -2.0236

Structure: O=C(CCO)Nc1cccc(-c2ccccc2)c1

26
C10H11NO4
H 0.5772 -2.0682 4.3393
H 2.3570 0.9989 -5.0453
H -2.1338 2.7878 -1.9352
C -0.4695 0.3326 -0.3098
C 1.6643 0.5272 -3.3863
O -2.2766 0.2998 1.9926
C 0.5707 0.8293 -2.4320
H 1.2883 -0.6560 -1.0811
H 2.1603 -2.1120 2.6042
H -2.2097 1.4920 0.1633
C -0.3891 1.8064 -2.6915
C -1.4358 1.3107 -0.5625
O 1.2301 -2.1161 2.3731
H 0.3343 -1.0926 0.9430
C -0.9672 -1.4237 3.0080
N -0.4361 -0.4446 0.8563
C -1.3824 2.0337 -1.7498
C -1.3026 -0.4260 1.9118
O 1.6094 1.2799 -4.5042
C 0.4904 -1.4860 3.4208
H -1.5770 -1.1441 3.8636
O 2.5262 -0.2976 -3.2094
C 0.5306 0.0976 -1.2517
H 0.8755 -0.4807 3.6084
H -0.3530 2.3699 -3.6105
H -1.2812 -2.4184 2.6847

Structure: O=C(CCO)Nc1cccc(C(=O)O)c1

30
C12H15NO2
C 0.3669 0.3780 0.9769
O -2.8056 -3.6844 -3.1158
C 0.8955 3.5024 3.0373
H 1.2029 3.5690 0.2345
C 0.8659 2.5497 0.1025
C 2.3088 3.0854 2.7757
H -0.2366 0.4749 -2.3594
C -0.0086 -0.0626 -0.2946
H -0.8124 -4.2435 -3.1356
H -0.5337 -4.0099 -0.6564
C -1.3375 -3.4978 -1.1912
O -1.0335 -1.5722 -2.5919
H 1.0954 1.3234 3.3096
H 2.7950 3.4670 1.8905
H 0.5830 3.6287 4.0622
N -0.4341 -1.4009 -0.3975
H 2.9581 2.9279 3.6228
C 0.8055 1.6788 1.1941
H -2.2124 -3.4798 -0.5376
H 0.4230 4.1656 2.3285
C -1.6808 -4.2406 -2.4715
C 0.0529 0.8086 -1.3787
H -0.3972 -1.9287 0.4574
C 1.1868 2.1001 2.5633
H -1.9316 -5.2731 -2.2377
H 0.3123 -0.3084 1.8146
H 0.5414 2.7923 -1.9958
C -0.9227 -2.0672 -1.4812
C 0.4928 2.1108 -1.1582
H -2.5390 -2.7933 -3.3668

Structure: O=C(CCO)Nc1cccc(C2CC2)c1